## Electron affinities of radicals, calculated (gas phase, 298.15 K, ±0.5 kcal/mol)

{"radical": "[C]#CC(N)C(=O)NCC", "anion": "[C-]#CC(N)C(=O)NCC", "electron_affinity_kcal_per_mol": 82.4}
{"radical": "C#C[C](N)C(=O)NCC", "anion": "C#C[C-](N)C(=O)NCC", "electron_affinity_kcal_per_mol": 29.4}
{"radical": "C#CC([NH])C(=O)NCC", "anion": "C#CC([NH-])C(=O)NCC", "electron_affinity_kcal_per_mol": 42.4}
{"radical": "C#CC(N)C(=O)[N]CC", "anion": "C#CC(N)C(=O)[N-]CC", "electron_affinity_kcal_per_mol": 68.7}